Conformers of C=C[C@@H](OC(=O)CC(C)=O)[S@@](C)=O (computed, gas phase, atoms numbered as in the SMILES, hydrogens last, ±0.4 kJ/mol)

| conformer | shape | energy above the lowest (kJ/mol) |
| --- | --- | --- |
| 1 | C1-C2-C3-O4 136°; C2-C3-O4-C5 -143°; C3-O4-C5-O6 8°; O4-C5-C7-C8 93°; C5-C7-C8-C9 44° | 0.0 |
| 2 | C1-C2-C3-O4 3°; C2-C3-O4-C5 -152°; C3-O4-C5-O6 8°; O4-C5-C7-C8 87°; C5-C7-C8-C9 87° | 1.5 |